Calculated tautomeric equilibria (gas phase, 298.15 K, from a machine-learned potential, ±0.4 kcal/mol):

tautomer A	tautomer B	ΔH (A to B) (kcal/mol)	ΔG (A to B) (kcal/mol)
Cc1ncc(C2CC2)[nH]1	Cc1nc(C2CC2)c[nH]1	0.5	0.4
C=C1NC=C(C2CC2)N1	Cc1nc(C2CC2)c[nH]1	-25.9	-26.4